**Computed bond dissociation enthalpies (isolated molecules, 298.15 K, from a machine-learned potential, ±2 kJ/mol)**

**CSC1CCCC(S(C)(=O)=O)N1**

bond	radicals formed	bond dissociation enthalpy (kJ/mol)
C-H	[CH2]S(=O)(=O)C1CCCC(SC)N1 + [H] (hydrogen atom)	431.1
C-H	CSC1[CH]CCC(S(C)(=O)=O)N1 + [H] (hydrogen atom)	419.8
C-H	CSC1C[CH]CC(S(C)(=O)=O)N1 + [H] (hydrogen atom)	417.0
C-H	CSC1CC[CH]C(S(C)(=O)=O)N1 + [H] (hydrogen atom)	413.3
N-H	CSC1CCCC(S(C)(=O)=O)[N]1 + [H] (hydrogen atom)	409.4
C-H	[CH2]SC1CCCC(S(C)(=O)=O)N1 + [H] (hydrogen atom)	394.7
C-H	CS[C]1CCCC(S(C)(=O)=O)N1 + [H] (hydrogen atom)	373.6
C-H	CSC1CCC[C](S(C)(=O)=O)N1 + [H] (hydrogen atom)	367.7
C-S	[CH3] (methyl radical) + CS(=O)(=O)C1CCCC([S])N1	308.3
C-S	C[S] + CS(=O)(=O)C1CCC[CH]N1	281.3
C-S	CSC1CCC[CH]N1 + C[S](=O)=O	276.7
C-S	CSC1CCCC([S](=O)=O)N1 + [CH3] (methyl radical)	276.5

**C=CC=CC(C=O)CC(C)=O**

bond	radicals formed	bond dissociation enthalpy (kJ/mol)
C-C	[CH]=C (vinyl radical) + [CH]=CC(C=O)CC(C)=O	487.8
C-H	[CH]=CC=CC(C=O)CC(C)=O + [H] (hydrogen atom)	468.2
C-H	C=CC=[C]C(C=O)CC(C)=O + [H] (hydrogen atom)	457.2
C-H	C=C[C]=CC(C=O)CC(C)=O + [H] (hydrogen atom)	428.7
C-H	C=[C]C=CC(C=O)CC(C)=O + [H] (hydrogen atom)	427.3
C-H	[CH2]C(=O)CC(C=O)C=CC=C + [H] (hydrogen atom)	404.7
C-H	C=CC=CC([CH]C(C)=O)C=O + [H] (hydrogen atom)	393.8
C-C	[CH]=CC=C + CC(=O)C[CH]C=O	389.2
C-H	C=CC=CC([C]=O)CC(C)=O + [H] (hydrogen atom)	380.4
C-C	C=CC=CC(C=O)C[C]=O + [CH3] (methyl radical)	359.7
C-C	[CH2]C(C=O)C=CC=C + C[C]=O (acetyl radical)	359.6
C-H	C=CC=C[C](C=O)CC(C)=O + [H] (hydrogen atom)	303.3
C-C	C=CC=C[CH]CC(C)=O + [CH]=O (formyl radical)	271.4
C-C	C=CC=C[CH]C=O + [CH2]C(C)=O	259.3